Geometry (calculated, isolated molecules, Å, at the energy minimum)

33
C14H14N4O
C 0.838 -0.422 1.391
H -4.188 1.326 -2.190
H 3.758 -1.777 1.308
C -0.827 1.387 1.749
H -0.896 2.419 3.621
C 2.452 -3.180 0.292
H 1.472 -3.624 0.465
N -0.652 0.116 -0.309
N 3.444 -2.693 -1.943
H -1.941 0.588 -1.827
C 1.755 -1.195 1.536
C -1.654 0.836 -0.814
N 1.570 -1.656 -1.524
H 0.728 1.934 3.117
C -1.870 2.111 1.195
C 2.489 -2.515 -1.043
H -3.029 2.508 -2.783
N 1.918 -1.243 -2.763
H 0.754 -1.241 -1.080
C -3.859 2.360 -2.092
O -3.967 3.496 -0.007
H -2.366 2.893 1.755
H -0.385 0.730 3.740
C -3.425 2.643 -0.678
C -2.299 1.844 -0.104
C 3.046 -1.896 -2.968
H 3.597 -1.796 -3.886
C -0.251 0.393 0.943
H 3.187 -3.981 0.262
H 2.818 -2.796 2.391
C 2.778 -2.231 1.460
H -4.674 3.029 -2.348
C -0.320 1.635 3.137

Structure: CC(=O)c1cnc(C#CCCc2ncn[nH]2)c(C)c1

45
C16H21N3O4S
H -0.356 2.476 -6.132
H -1.518 -2.979 -0.300
O -2.008 -0.474 -0.435
C -1.097 0.862 2.530
O -0.072 2.973 3.066
O -1.717 0.763 3.809
C -0.802 -0.328 -0.384
N 0.219 -2.288 0.747
H 1.087 3.400 -6.641
H -0.679 -4.152 0.728
H -0.752 2.927 3.746
O 2.563 1.857 -5.309
H -0.751 -2.320 3.410
C -0.510 -1.261 3.389
H 2.095 -2.185 -0.219
C 0.827 1.455 -3.779
H 0.841 1.158 3.425
C 0.529 3.013 -5.796
C 0.191 1.647 2.690
C -0.146 0.294 -1.590
H -1.951 1.352 -2.106
H 0.761 -2.580 -1.309
C -0.926 1.148 -2.378
N -0.442 1.735 -3.467
H 1.803 -0.452 1.946
C 1.310 -0.100 1.041
H -0.725 -0.247 5.322
H 1.974 -0.264 0.202
C 1.601 0.595 -3.004
C 1.414 2.097 -5.004
H -2.215 -0.996 4.731
C 1.151 -2.713 -0.293
S 1.082 1.690 1.121
H 2.622 0.383 -3.286
N 1.122 0.018 -1.903
C -0.928 -0.589 2.082
H 0.175 3.826 -5.163
C -0.983 -3.109 0.649
H -1.932 -0.921 1.824
H -1.762 1.433 1.881
H 1.347 -3.773 -0.143
C -0.021 -0.835 0.859
C -1.309 -0.470 4.430
H 0.561 -1.168 3.559
H -1.676 -2.898 1.457

Structure: CC(=O)c1cnc(C(=O)[C@@]2(N(C)C)CS[C@@H](O)[C@@H]3OCC[C@@H]32)cn1

45
C16H21N3O4S
H -2.222 1.228 -3.049
C 0.096 -3.352 -0.593
C 0.472 0.291 -0.461
H -0.694 -4.085 -0.665
N -1.910 0.795 -1.040
C -0.741 2.331 0.452
C -2.881 -0.291 -1.019
C -0.420 3.469 -0.514
H -1.506 -0.944 1.083
H -2.447 -1.272 -1.236
C -0.068 1.946 2.848
C 0.757 -1.187 -0.467
H 2.884 -0.865 -0.369
C 3.217 -5.599 -0.536
H -1.089 5.153 0.698
H 0.578 5.319 0.119
H -0.667 1.779 -2.422
C 1.767 -5.223 -0.607
O 0.874 -6.037 -0.701
H 1.085 3.131 3.809
H 3.764 -5.127 -1.350
H 0.479 3.253 -1.086
C 1.428 -3.759 -0.555
H 3.653 -5.222 0.388
C 2.093 -1.598 -0.432
C -1.333 0.108 1.285
C -0.883 0.858 0.019
N 2.432 -2.882 -0.467
O 1.345 1.020 -0.885
H -1.721 2.566 0.885
H -3.396 -0.335 -0.064
C 0.292 2.592 1.537
S -0.087 0.145 2.596
O 0.877 2.192 3.856
H -3.629 -0.065 -1.779
H -1.240 3.693 -1.193
H -0.915 0.065 -2.787
C -0.170 4.611 0.473
O 0.304 4.008 1.691
C -1.393 0.973 -2.390
H 1.285 2.244 1.240
H 3.305 -6.679 -0.588
H -2.261 0.548 1.654
N -0.245 -2.065 -0.539
H -1.070 2.266 3.158

Structure: CC(=O)c1cnc(C(=O)[C@@]2(N(C)C)CS[C@@H](O)[C@@H]3OCC[C@H]32)cn1

45
C16H21N3O4S
N 0.473 1.127 1.722
C -0.685 -2.143 -2.414
H 1.272 -0.719 6.429
C 0.547 1.423 -1.315
H 0.473 2.078 -0.451
H 1.916 0.676 7.343
H 0.324 -2.726 -4.244
C -0.050 -0.758 -2.329
C -0.004 1.127 -4.015
C 0.610 1.512 2.989
H -1.423 -3.041 -4.276
H -1.463 -1.859 0.073
C -2.079 1.418 -0.131
H -1.719 -2.108 -2.071
C -0.653 -2.360 -3.920
N 1.519 -0.585 3.675
C 0.872 -0.112 1.429
C -0.754 -0.078 -3.496
C 0.785 -0.622 0.012
S -0.076 2.394 -2.715
H 2.863 -0.113 6.047
O 1.451 -1.597 -0.268
H 1.005 -0.861 -2.588
H -0.138 -2.906 -1.865
O 0.898 2.256 5.669
C -1.951 -0.921 0.328
C 1.269 1.139 5.381
H -1.752 -0.705 1.388
H -3.027 -1.063 0.220
C 1.131 0.661 3.962
H -1.745 0.262 -3.182
N -1.519 0.148 -0.558
H 0.301 2.514 3.252
H 1.767 1.530 -4.670
C 1.869 0.190 6.375
H -0.531 1.564 -4.866
H 1.702 -1.966 2.144
C 1.392 -0.965 2.407
H -1.715 1.747 0.849
H 1.603 1.223 -1.500
C -0.133 0.062 -1.028
H -3.160 1.290 -0.068
H -1.884 2.192 -0.866
O 1.306 0.749 -4.355
O -0.887 -1.072 -4.503

Structure: CC(=O)c1cnc(C(=O)[C@@]2(N(C)C)CS[C@@H](O)[C@H]3OCC[C@@H]32)cn1

33
C12H15FN2O2S
H 0.264 1.489 0.129
F 2.523 -1.794 2.270
H -5.292 0.432 -3.933
H 3.241 2.522 3.395
H 2.524 -1.895 -0.592
C 2.530 -0.467 1.827
O 1.839 -1.294 -0.890
C -0.478 -0.927 -0.520
C 3.006 1.878 2.549
C 0.849 -1.221 0.127
H 3.811 1.982 1.819
N -1.793 -0.394 -2.433
O -5.170 -0.072 -1.474
H 3.320 -0.400 1.072
H 0.412 -0.205 1.951
C -4.193 -0.069 -2.194
H 0.251 -0.699 -2.533
C -0.611 -0.674 -1.884
H 3.807 0.085 3.433
C -2.844 -0.378 -1.612
H 0.757 -2.182 0.637
C 2.868 0.430 2.996
S 1.475 2.524 1.845
H -3.862 -0.599 -4.235
H 2.086 0.343 3.751
C -4.261 0.236 -3.661
H -3.581 -0.618 0.394
H 1.991 1.323 -0.176
C -2.712 -0.636 -0.248
C 1.220 1.249 0.593
H -3.633 1.095 -3.891
C 1.189 -0.158 1.185
N -1.532 -0.906 0.303

Structure: CC(=O)c1cnc([C@@H](O)[C@@H]2CSCC[C@H]2F)cn1

33
C12H15FN2O2S
C -2.435 2.106 -0.514
C 3.438 -2.395 -0.967
C -1.331 0.910 1.062
N -2.446 1.536 0.695
H -1.336 2.517 -2.315
C 1.040 0.114 0.664
H -1.315 0.451 2.040
C -4.846 2.845 -0.037
F 1.654 -3.538 0.996
O -3.683 3.365 -2.056
H 4.077 -2.642 1.071
H 3.176 -3.444 -1.098
C -1.317 2.045 -1.343
H 4.438 -2.243 -1.370
H 0.033 -1.147 -1.558
H -5.665 3.371 -0.515
H 0.570 -2.784 -1.182
H -4.571 3.333 0.897
C 3.386 -2.014 0.505
S 2.337 -1.373 -1.971
C -0.208 0.847 0.232
O 1.280 0.294 2.056
H -0.039 -1.712 0.894
H 3.698 -0.977 0.637
H -5.137 1.828 0.220
C 2.005 -2.185 1.105
C -3.671 2.827 -0.969
H 1.473 1.222 2.209
H 2.023 -1.953 2.167
N -0.201 1.417 -0.975
C 0.811 -1.728 -1.067
H 1.869 0.498 0.066
C 0.895 -1.390 0.422

Structure: CC(=O)c1cnc([C@@H](O)[C@H]2CSCC[C@@H]2F)cn1